## Computed enthalpies of isomers (gas phase, 298.15 K)

### C7H11NO3 (±0.2 kcal/mol)

| isomer | relative enthalpy (kcal/mol) |
| --- | --- |
| CC(=O)C[C@H]1C(=O)OC[C@H]1N | 0.0 |
| CC(=O)C[C@H]1C(=O)OC[C@@H]1N | 0.3 |

### C8H14O3 (±0.5 kcal/mol)

| isomer | relative enthalpy (kcal/mol) |
| --- | --- |
| O=C(O)[C@H]1CCC[C@@H](CO)C1 | 0.0 |
| COC(=O)[C@H]1CCC[C@@H](O)C1 | 7.8 |
| CO[C@H]1CCC[C@H](C(=O)O)C1 | 8.0 |
| COC(=O)[C@H]1CC[C@@H](CO)C1 | 13.9 |
| COC(=O)[C@H]1CC[C@@H](OC)C1 | 23.0 |
| CC(=O)[C@H]1CCC[C@H](OO)C1 | 71.8 |

### C3H5FO (±0.15 kcal/mol)

| isomer | relative enthalpy (kcal/mol) |
| --- | --- |
| C/C(O)=C/F | 0.0 |
| C/C(O)=C\F | 3.7 |

### C5H8O4 (±0.4 kcal/mol)

| isomer | relative enthalpy (kcal/mol) |
| --- | --- |
| CC1(C(=O)O)OCCO1 | 0.0 |
| O=C(O)C[C@H]1COCO1 | 1.2 |
| CC(=O)O[C@H]1COCO1 | 5.3 |
| COC(=O)[C@H]1COCO1 | 15.8 |

### C9H15N2O2P (±0.6 kcal/mol)

| isomer | relative enthalpy (kcal/mol) |
| --- | --- |
| CO[C@H](COc1ccncn1)P(C)C | 0.0 |
| CCc1cc(P(C)C)nc(NO)c1O | 9.2 |
| CN(C)C[P@](C)c1onc2c1CCO2 | 44.9 |

### C6H12N2 (±0.18 kcal/mol)

| isomer | relative enthalpy (kcal/mol) |
| --- | --- |
| C1C[C@H]2NCC[C@H]2N1 | 0.0 |
| C1C[C@@H]2NCC[C@H]2N1 | 12.4 |